# Computed effects of one substituent (isolated molecules, 298.15 K, ±0.5 kcal/mol)

## Bond dissociation enthalpy

| substituent | molecule | product | bond dissociation enthalpy (kcal/mol) |
| --- | --- | --- | --- |
| methylsulfonyl | CS(=O)(=O)CNC(=O)c1ccccc1 | CS(=O)(=O)C[N]C(=O)c1ccccc1 + [H] | 108.9 |
| cyano | N#CCNC(=O)c1ccccc1 | N#CC[N]C(=O)c1ccccc1 + [H] | 106.8 |
| carboxy | O=C(O)CNC(=O)c1ccccc1 | O=C(O)C[N]C(=O)c1ccccc1 + [H] | 108.5 |
| hydroxymethyl | O=C(NCCO)c1ccccc1 | O=C([N]CCO)c1ccccc1 + [H] | 105.8 |
| acetoxy | CC(=O)OCNC(=O)c1ccccc1 | CC(=O)OC[N]C(=O)c1ccccc1 + [H] | 109.0 |
| fluoro | O=C(NCF)c1ccccc1 | O=C([N]CF)c1ccccc1 + [H] | 107.8 |
| cyclopropyl | O=C(NCC1CC1)c1ccccc1 | O=C([N]CC1CC1)c1ccccc1 + [H] | 105.9 |
| aminomethyl | NCCNC(=O)c1ccccc1 | NCC[N]C(=O)c1ccccc1 + [H] | 106.6 |
| nitro | O=C(NC[N+](=O)[O-])c1ccccc1 | O=C([N]C[N+](=O)[O-])c1ccccc1 + [H] | 109.7 |
| H | CNC(=O)c1ccccc1 | C[N]C(=O)c1ccccc1 + [H] | 105.8 |
| phenyl | O=C(NCc1ccccc1)c1ccccc1 | O=C([N]Cc1ccccc1)c1ccccc1 + [H] | 106.2 |
| acetamido | CC(=O)NCNC(=O)c1ccccc1 | CC(=O)NC[N]C(=O)c1ccccc1 + [H] | 109.3 |
| vinyl | C=CCNC(=O)c1ccccc1 | C=CC[N]C(=O)c1ccccc1 + [H] | 106.7 |
| benzyl | O=C(NCCc1ccccc1)c1ccccc1 | O=C([N]CCc1ccccc1)c1ccccc1 + [H] | 105.9 |
| ethyl | CCCNC(=O)c1ccccc1 | CCC[N]C(=O)c1ccccc1 + [H] | 105.8 |
| formyl | O=CCNC(=O)c1ccccc1 | O=CC[N]C(=O)c1ccccc1 + [H] | 108.7 |
| chloro | O=C(NCCl)c1ccccc1 | O=C([N]CCl)c1ccccc1 + [H] | 108.2 |
| dimethylamino | CN(C)CNC(=O)c1ccccc1 | CN(C)C[N]C(=O)c1ccccc1 + [H] | 106.0 |
| hydroxy | O=C(NCO)c1ccccc1 | O=C([N]CO)c1ccccc1 + [H] | 107.4 |
| methyl | CCNC(=O)c1ccccc1 | CC[N]C(=O)c1ccccc1 + [H] | 106.1 |
| tert-butyl | CC(C)(C)CNC(=O)c1ccccc1 | CC(C)(C)C[N]C(=O)c1ccccc1 + [H] | 105.6 |
| mercapto | O=C(NCS)c1ccccc1 | O=C([N]CS)c1ccccc1 + [H] | 106.0 |
| isopropyl | CC(C)CNC(=O)c1ccccc1 | CC(C)C[N]C(=O)c1ccccc1 + [H] | 105.7 |
| ethynyl | C#CCNC(=O)c1ccccc1 | C#CC[N]C(=O)c1ccccc1 + [H] | 107.0 |
| acetyl | CC(=O)CNC(=O)c1ccccc1 | CC(=O)C[N]C(=O)c1ccccc1 + [H] | 108.3 |
| bromo | O=C(NCBr)c1ccccc1 | O=C([N]CBr)c1ccccc1 + [H] | 106.9 |
| amino | NCNC(=O)c1ccccc1 | NC[N]C(=O)c1ccccc1 + [H] | 106.6 |
| methoxycarbonyl | COC(=O)CNC(=O)c1ccccc1 | COC(=O)C[N]C(=O)c1ccccc1 + [H] | 108.8 |
| carbamoyl | NC(=O)CNC(=O)c1ccccc1 | NC(=O)C[N]C(=O)c1ccccc1 + [H] | 107.0 |
| trifluoromethyl | O=C(NCC(F)(F)F)c1ccccc1 | O=C([N]CC(F)(F)F)c1ccccc1 + [H] | 107.2 |
| methylthio | CSCNC(=O)c1ccccc1 | CSC[N]C(=O)c1ccccc1 + [H] | 105.7 |
| methoxy | COCNC(=O)c1ccccc1 | COC[N]C(=O)c1ccccc1 + [H] | 107.3 |

| substituent | molecule | product | bond dissociation enthalpy (kcal/mol) |
| --- | --- | --- | --- |
| isopropyl | CC(C)c1cccnc1CCl | CC(C)c1[c]ccnc1CCl + [H] | 111.4 |
| 2-furyl | ClCc1ncccc1-c1ccco1 | ClCc1ncc[c]c1-c1ccco1 + [H] | 113.3 |
| cyclobutyl | ClCc1ncccc1C1CCC1 | ClCc1ncc[c]c1C1CCC1 + [H] | 111.8 |
| silyl | [SiH3]c1cccnc1CCl | [SiH3]c1[c]ccnc1CCl + [H] | 110.8 |
| 4-pyridyl | ClCc1ncccc1-c1ccncc1 | ClCc1ncc[c]c1-c1ccncc1 + [H] | 112.6 |
| mercapto | Sc1cccnc1CCl | Sc1[c]ccnc1CCl + [H] | 113.1 |
| H | ClCc1ccccn1 | ClCc1c[c]ccn1 + [H] | 112.3 |

## Deprotonation enthalpy

| substituent | molecule | product | deprotonation enthalpy (kcal/mol) |
| --- | --- | --- | --- |
| trimethylsilyl | C[Si](C)(C)CC(C(=O)O)C(F)F | C[Si](C)(C)C[C-](C(=O)O)C(F)F | 349.3 |
| 4-chlorophenyl | O=C(O)C(Cc1ccc(Cl)cc1)C(F)F | O=C(O)[C-](Cc1ccc(Cl)cc1)C(F)F | 343.4 |
| acetamido | CC(=O)NCC(C(=O)O)C(F)F | CC(=O)NC[C-](C(=O)O)C(F)F | 343.3 |
| 4-cyanophenyl | N#Cc1ccc(CC(C(=O)O)C(F)F)cc1 | N#Cc1ccc(C[C-](C(=O)O)C(F)F)cc1 | 338.6 |
| H | CC(C(=O)O)C(F)F | C[C-](C(=O)O)C(F)F | 352.1 |
| methoxycarbonyl | COC(=O)CC(C(=O)O)C(F)F | COC(=O)C[C-](C(=O)O)C(F)F | 348.0 |
| phenoxy | O=C(O)C(COc1ccccc1)C(F)F | O=C(O)[C-](COc1ccccc1)C(F)F | 342.6 |
| acetyl | CC(=O)CC(C(=O)O)C(F)F | CC(=O)C[C-](C(=O)O)C(F)F | 343.4 |
| 4-nitrophenyl | O=C(O)C(Cc1ccc([N+](=O)[O-])cc1)C(F)F | O=C(O)[C-](Cc1ccc([N+](=O)[O-])cc1)C(F)F | 337.9 |